Distorted molecules, calculated positions (Å), displacements from the relaxed shape (Å), forces (eV/Å, ±0.009) and work on the way back, half of force times distance (eV). Atoms in the order of the SMILES, hydrogens last

**COC(=O)COC(=O)CO**

{"atoms": ["C", "O", "C", "O", "C", "O", "C", "O", "C", "O", "H", "H", "H", "H", "H", "H", "H", "H"],
 "positions": [[-0.97, 2.53, -2.23], [-1.25, 1.14, -1.85], [-0.73, 0.79, -0.64], [-0.07, 1.49, 0.04], [-1.16, -0.65, -0.32], [-0.61, -1.02, 0.9], [0.69, -1.3, 0.89], [1.4, -1.32, -0.05], [1.23, -1.51, 2.31], [2.55, -1.96, 2.25], [-1.48, 2.63, -3.15], [-1.28, 3.18, -1.44], [0.14, 2.65, -2.34], [-0.82, -1.28, -1.13], [-2.22, -0.73, -0.2], [1.14, -0.6, 2.84], [0.63, -2.26, 2.8], [2.89, -1.81, 1.34]],
 "displacements": [[-0.02, 0.03, -0.02], [0.01, -0.02, -0.03], [0.03, 0.0, 0.0], [0.03, -0.01, -0.04], [-0.01, -0.01, 0.01], [0.0, 0.02, -0.01], [-0.01, -0.02, -0.02], [0.01, -0.03, 0.03], [-0.01, 0.02, 0.02], [-0.02, -0.01, 0.01], [-0.01, -0.03, 0.0], [0.03, -0.02, 0.02], [0.02, 0.03, -0.01], [-0.02, 0.0, 0.01], [0.01, -0.02, 0.05], [0.02, 0.0, -0.01], [0.01, 0.03, 0.02], [0.02, -0.01, 0.0]],
 "forces": [[1.88, -1.55, 0.31], [0.39, 0.41, 0.79], [-1.72, -1.12, -2.11], [1.04, 1.01, 1.2], [0.21, 1.03, -0.48], [0.22, -0.54, 0.62], [-0.5, 0.28, 3.27], [1.1, -0.11, -2.45], [0.18, -0.74, -1.36], [0.39, 0.11, -0.46], [-0.41, 0.46, -0.58], [-0.5, 0.51, 0.33], [-1.05, -0.1, -0.04], [0.09, -0.28, -0.25], [-0.45, 0.13, -0.16], [-0.07, 0.92, 0.43], [-0.39, -0.39, 0.3], [-0.39, -0.04, 0.64]],
 "work": [[0.05], [0.01], [0.03], [0.01], [0.01], [0.01], [0.03], [0.03], [0.02], [0.01], [0.0], [0.01], [0.01], [0.0], [0.01], [0.0], [0.0], [0.0]]}

Sum of the work: 0.25 eV. Energy above the relaxed shape: 0.25 eV

**COc1ccc(CN(C)C(=O)CN)cc1**

{"atoms": ["C", "O", "C", "C", "C", "C", "C", "N", "C", "C", "O", "C", "N", "C", "C", "H", "H", "H", "H", "H", "H", "H", "H", "H", "H", "H", "H", "H", "H", "H", "H"],
 "positions": [[-2.49, 3.96, -2.33], [-2.13, 2.67, -2.66], [-1.77, 1.85, -1.56], [-1.39, 0.61, -1.9], [-0.99, -0.38, -0.97], [-0.97, -0.03, 0.38], [-0.54, -0.98, 1.35], [0.9, -1.26, 1.33], [1.65, -0.19, 1.88], [1.35, -2.32, 0.76], [0.69, -3.15, 0.15], [2.95, -2.53, 0.63], [3.26, -3.61, -0.08], [-1.4, 1.28, 0.7], [-1.66, 2.27, -0.23], [-3.41, 3.95, -1.57], [-1.72, 4.48, -1.68], [-2.72, 4.38, -3.16], [-1.22, 0.32, -2.97], [-0.68, -1.37, -1.23], [-1.07, -1.97, 1.3], [-0.83, -0.68, 2.42], [2.68, -0.52, 2.04], [1.64, 0.64, 1.2], [1.24, 0.1, 2.83], [3.29, -1.59, 0.21], [3.27, -2.47, 1.67], [2.92, -3.65, -1.01], [2.87, -4.52, 0.38], [-1.52, 1.5, 1.74], [-2.11, 3.15, 0.12]],
 "displacements": [[0.01, 0.0, -0.09], [-0.05, 0.01, -0.07], [-0.02, 0.02, 0.0], [-0.04, 0.07, 0.03], [0.0, 0.0, -0.01], [0.05, 0.01, -0.02], [0.04, 0.06, -0.08], [0.04, 0.0, -0.09], [-0.02, -0.04, 0.0], [-0.01, 0.0, 0.03], [0.06, 0.0, -0.04], [0.07, -0.06, -0.03], [-0.06, 0.05, -0.03], [0.02, 0.04, -0.05], [0.13, 0.09, -0.01], [-0.01, 0.01, 0.05], [-0.01, -0.02, 0.03], [0.0, -0.08, 0.02], [0.11, 0.03, 0.01], [0.0, 0.01, 0.02], [-0.02, 0.04, 0.04], [0.03, 0.01, -0.01], [-0.02, -0.06, 0.01], [-0.01, -0.04, 0.04], [-0.04, -0.11, 0.0], [-0.01, 0.0, 0.03], [-0.01, 0.03, -0.01], [-0.04, -0.03, -0.02], [-0.01, -0.05, 0.02], [-0.07, -0.02, -0.05], [-0.01, -0.02, 0.03]],
 "forces": [[-0.17, -2.25, 8.36], [0.81, -1.5, 1.46], [-0.02, 2.34, -1.21], [1.63, -3.48, -1.76], [-0.4, 1.89, 0.37], [-1.24, 1.98, -1.8], [-0.62, -2.43, 3.74], [-2.74, 1.73, 1.32], [1.65, -0.04, -0.11], [3.16, -2.22, -2.31], [-1.14, -0.27, 0.15], [-3.27, 4.08, 2.86], [1.19, -5.93, 0.33], [0.98, -1.08, 0.58], [-1.19, -1.53, -0.56], [1.44, 0.1, -1.76], [-0.3, -0.26, -1.14], [-1.44, 3.32, -5.37], [-0.76, 0.58, 0.95], [0.17, -0.46, -0.56], [0.49, 0.66, -0.64], [0.61, 0.09, -1.36], [-0.18, 0.27, 0.02], [0.05, 0.44, -0.01], [-0.2, 0.21, 0.44], [0.41, 0.18, -0.53], [0.64, -0.7, -0.1], [-0.49, 0.38, -0.88], [0.97, 2.25, -1.07], [0.14, 0.29, 0.34], [-0.18, 1.36, 0.25]],
 "work": [[0.38], [0.08], [-0.02], [0.18], [0.0], [0.0], [0.23], [0.11], [0.02], [0.05], [0.04], [0.28], [0.19], [0.03], [0.14], [0.05], [0.01], [0.19], [0.03], [0.01], [0.0], [-0.02], [0.01], [0.01], [0.01], [0.01], [0.01], [-0.01], [0.07], [0.02], [0.01]]}

Sum of the work: 2.11 eV. Energy above the relaxed shape: 2.05 eV

**CS[C@H]1CC[C@H]([N+](=O)[O-])CC1**

{"atoms": ["C", "S", "C", "C", "C", "C", "N", "O", "O", "C", "C", "H", "H", "H", "H", "H", "H", "H", "H", "H", "H", "H", "H", "H"],
 "positions": [[2.8, -0.21, 2.36], [2.63, 0.12, 0.65], [1.08, -0.25, 0.3], [0.04, 0.74, 0.98], [-1.27, 0.3, 0.28], [-1.44, 0.3, -1.08], [-2.85, 0.07, -1.52], [-3.54, 0.69, -2.11], [-3.39, -1.04, -1.17], [-0.49, -0.58, -1.64], [0.9, -0.33, -1.23], [3.73, -0.1, 2.77], [2.05, 0.6, 2.98], [2.36, -1.23, 2.81], [0.86, -1.24, 0.62], [0.3, 1.88, 0.55], [0.14, 0.68, 1.97], [-1.72, -0.53, 0.98], [-2.12, 1.17, 0.83], [-1.23, 1.39, -1.51], [-0.7, -0.53, -2.74], [-0.83, -1.68, -1.31], [1.19, 0.62, -1.61], [1.61, -1.19, -1.58]],
 "displacements": [[0.08, -0.01, -0.09], [-0.11, 0.02, -0.03], [0.06, 0.02, 0.03], [0.0, -0.01, 0.14], [0.13, -0.13, -0.14], [0.04, -0.09, 0.02], [0.04, 0.01, -0.01], [-0.05, -0.18, 0.08], [-0.05, -0.02, -0.04], [0.04, 0.05, 0.05], [0.0, -0.01, 0.02], [-0.01, -0.02, -0.03], [-0.04, 0.08, 0.0], [-0.03, -0.02, 0.14], [0.07, 0.02, -0.05], [-0.02, 0.14, 0.06], [0.04, -0.09, 0.04], [-0.02, 0.01, 0.17], [-0.03, -0.01, 0.01], [0.08, 0.01, 0.01], [-0.1, 0.1, 0.04], [-0.01, -0.06, 0.02], [-0.02, -0.02, 0.06], [0.03, -0.12, 0.07]],
 "forces": [[-6.25, -0.13, 3.27], [5.78, 0.88, -0.06], [-4.45, 0.37, -0.46], [1.16, 1.23, -8.02], [-4.82, 2.88, 12.23], [-0.68, 5.08, -3.86], [2.04, -10.8, 6.21], [-4.68, 10.13, -7.0], [2.84, -0.27, 1.25], [-1.14, -5.61, -3.08], [2.02, -1.22, 0.55], [2.42, 0.44, 0.4], [2.19, -1.97, -1.46], [1.05, 1.88, -1.61], [-0.49, -1.06, 0.78], [-0.38, -2.83, 1.39], [-0.5, -0.08, 3.32], [1.04, 0.6, -2.35], [1.98, -1.97, -1.79], [-0.39, -1.88, 0.89], [1.03, -0.43, 0.52], [0.74, 2.17, -0.68], [0.76, 0.77, -0.73], [-1.27, 1.81, 0.28]],
 "work": [[0.4], [0.31], [0.14], [0.57], [1.36], [0.28], [0.04], [1.07], [0.09], [0.24], [-0.01], [0.02], [0.12], [0.15], [0.05], [0.15], [-0.06], [0.21], [0.03], [0.02], [0.06], [0.08], [0.04], [0.12]]}

Sum of the work: 5.47 eV. Energy above the relaxed shape: 5.64 eV